**Effects of one substituent (computed, gas phase, 298.15 K, ±2 kJ/mol)**

Bond dissociation enthalpy

substituent: molecule | product | bond dissociation enthalpy (kJ/mol)
vinyl: C=CCNc1cccc(O)c1 | [CH2]C=C + [NH]c1cccc(O)c1 | 244.4
methylthio: CSCNc1cccc(O)c1 | [CH2]SC + [NH]c1cccc(O)c1 | 276.0
acetyl: CC(=O)CNc1cccc(O)c1 | [CH2]C(C)=O + [NH]c1cccc(O)c1 | 287.8
carboxy: O=C(O)CNc1cccc(O)c1 | [CH2]C(=O)O + [NH]c1cccc(O)c1 | 289.3
amino: NCNc1cccc(O)c1 | [CH2]N + [NH]c1cccc(O)c1 | 290.2
isopropyl: CC(C)CNc1cccc(O)c1 | [CH2]C(C)C + [NH]c1cccc(O)c1 | 308.5
benzyl: Oc1cccc(NCCc2ccccc2)c1 | [NH]c1cccc(O)c1 + [CH2]Cc1ccccc1 | 315.4
nitro: O=[N+]([O-])CNc1cccc(O)c1 | [CH2][N+](=O)[O-] + [NH]c1cccc(O)c1 | 317.6

Hydrolysis of the C(=O)-N bond with O

substituent: molecule | product | reaction enthalpy (kJ/mol)
acetoxy: CC(=O)CC(=O)NCOC(C)=O | CC(=O)CC(=O)O + CC(=O)OCN | 25.9
trifluoromethyl: CC(=O)CC(=O)NCC(F)(F)F | CC(=O)CC(=O)O + NCC(F)(F)F | 26.0
formyl: CC(=O)CC(=O)NCC=O | CC(=O)CC(=O)O + NCC=O | 32.4
methylthio: CSCNC(=O)CC(C)=O | CC(=O)CC(=O)O + CSCN | 32.5
mercapto: CC(=O)CC(=O)NCS | CC(=O)CC(=O)O + NCS | 33.6
hydroxymethyl: CC(=O)CC(=O)NCCO | CC(=O)CC(=O)O + NCCO | 37.2
H: CNC(=O)CC(C)=O | CC(=O)CC(=O)O + CN | 38.2
isopropyl: CC(=O)CC(=O)NCC(C)C | CC(=O)CC(=O)O + CC(C)CN | 41.5

Proton affinity

substituent: molecule | product | proton affinity (kJ/mol)
cyano: COC(=O)CNCC#N | COC(=O)C[NH2+]CC#N | 874.0
fluoro: COC(=O)CNCF | COC(=O)C[NH2+]CF | 881.4
methylsulfonyl: COC(=O)CNCS(C)(=O)=O | COC(=O)C[NH2+]CS(C)(=O)=O | 895.3
carboxy: COC(=O)CNCC(=O)O | COC(=O)C[NH2+]CC(=O)O | 927.0
methylthio: COC(=O)CNCSC | COC(=O)C[NH2+]CSC | 928.1
acetoxy: COC(=O)CNCOC(C)=O | COC(=O)C[NH2+]COC(C)=O | 929.5
methoxycarbonyl: COC(=O)CNCC(=O)OC | COC(=O)C[NH2+]CC(=O)OC | 940.8
cyclopropyl: COC(=O)CNCC1CC1 | COC(=O)C[NH2+]CC1CC1 | 953.6